## Conformers (computed, gas phase, atoms numbered as in the SMILES, hydrogens last, ±0.1 kcal/mol)

### O=C(O)[C@@H]1CC[C@@H]([C@@H]2CO2)C1=O

conformer: shape | relative energy (kcal/mol)
1: O1-C2-O3-H13 171°; O1-C2-C4-C5 -26°; C6-C7-C8-C9 143°; hydrogen bond O3-H···O12 1.82 Å | 0.00
2: O1-C2-O3-H13 171°; O1-C2-C4-C5 -16°; C6-C7-C8-C9 153°; hydrogen bond O3-H···O12 1.93 Å | 0.02
3: O1-C2-O3-H13 2°; O1-C2-C4-C5 25°; C6-C7-C8-C9 151° | 0.31
4: O1-C2-O3-H13 171°; O1-C2-C4-C5 -22°; C6-C7-C8-C9 31°; hydrogen bond O3-H···O12 1.86 Å | 1.19
5: O1-C2-O3-H13 -2°; O1-C2-C4-C5 -129°; C6-C7-C8-C9 140° | 1.23

### O=C(O)[C@@H]1CC[C@H]([C@@H]2CO2)C1=O

1: O1-C2-O3-H13 170°; O1-C2-C4-C5 -17°; C6-C7-C8-C9 150°; hydrogen bond O3-H···O12 1.92 Å | 0.00
2: O1-C2-O3-H13 171°; O1-C2-C4-C5 -28°; C6-C7-C8-C9 44°; hydrogen bond O3-H···O12 1.83 Å | 0.01
3: O1-C2-O3-H13 2°; O1-C2-C4-C5 36°; C6-C7-C8-C9 148° | 0.56
4: O1-C2-O3-H13 0°; O1-C2-C4-C5 78°; C6-C7-C8-C9 150° | 0.59
5: O1-C2-O3-H13 -1°; O1-C2-C4-C5 -118°; C6-C7-C8-C9 152° | 1.10

### CC(=O)Nc1ncccc1NS(=O)(=O)c1n[nH]cc1[N+](=O)[O-]

1: C1-C2-N4-C5 -171°; C2-N4-C5-N6 146°; C9-C10-N11-S12 55°; C10-N11-S12-O13 -41°; N11-S12-C15-N16 3°; hydrogen bond N11-H···O3 1.73 Å | 0.00
2: C1-C2-N4-C5 27°; C2-N4-C5-N6 -19°; C9-C10-N11-S12 69°; C10-N11-S12-O13 -21°; N11-S12-C15-N16 12°; hydrogen bond N4-H···N16 1.85 Å | 0.03
3: C1-C2-N4-C5 26°; C2-N4-C5-N6 -20°; C9-C10-N11-S12 69°; C10-N11-S12-O13 -19°; N11-S12-C15-N16 8°; hydrogen bond N4-H···N16 1.85 Å | 0.04

### NCC[C@@H](CC(=O)O)C(=O)O

1: H12-N1-C2-C3 86°; N1-C2-C3-C4 66°; C2-C3-C4-C5 138°; C3-C4-C5-C6 -162°; C4-C5-C6-O7 106°; hydrogen bond O8-H···O10 1.78 Å; hydrogen bond O11-H···N1 1.71 Å | 0.00
2: H12-N1-C2-C3 -81°; N1-C2-C3-C4 -66°; C2-C3-C4-C5 -36°; C3-C4-C5-C6 -61°; C4-C5-C6-O7 -10°; hydrogen bond O11-H···N1 1.74 Å | 1.22
3: H12-N1-C2-C3 163°; N1-C2-C3-C4 -66°; C2-C3-C4-C5 -40°; C3-C4-C5-C6 -57°; C4-C5-C6-O7 112°; hydrogen bond O11-H···N1 1.72 Å | 1.39
4: H12-N1-C2-C3 69°; N1-C2-C3-C4 -54°; C2-C3-C4-C5 -177°; C3-C4-C5-C6 -178°; C4-C5-C6-O7 1° | 1.44
5: H12-N1-C2-C3 66°; N1-C2-C3-C4 -176°; C2-C3-C4-C5 173°; C3-C4-C5-C6 -72°; C4-C5-C6-O7 -12° | 2.08

### F/C=C/C=N/Cl

conformer: shape; relative energy (kcal/mol)
1: C2-C3-C4-N5 -180°; 0.00
2: C2-C3-C4-N5 -2°; 2.57

### F/C=C\C=N\Cl

1: C2-C3-C4-N5 180°; 0.00
2: C2-C3-C4-N5 -2°; 4.20